**Reaction energies, computed (gas phase, 298.15 K, machine-learned potential, ±3 kJ/mol)**

reaction: type, reaction enthalpy (kJ/mol), Gibbs energy of reaction (kJ/mol)
NCSC(=O)CC(=O)O + CN (methylamine) = CNC(=O)CC(=O)SCN + O (water): condensation of the acid with methylamine, -41, -39
NCSC(=O)CC(=O)O + OO (hydrogen peroxide) = NCS(=O)C(=O)CC(=O)O + O (water): oxidation of the sulfur atom with hydrogen peroxide, -180, -176
NCSC(=O)CC(=O)O + ClCl (chlorine) = NC(Cl)SC(=O)CC(=O)O + Cl (hydrogen chloride): chlorination of a saturated carbon, -109, -109
NCSC(=O)CC(=O)O + C (methane) = CCC(=O)O (propionic acid) + NCSC=O: exchange of groups with methane, 26, 14
NCSC(=O)CC(=O)O + ClCl (chlorine) = NCSC(=O)C(Cl)C(=O)O + Cl (hydrogen chloride): chlorination of a saturated carbon, -77, -79
NCSC(=O)CC(=O)O + CO (methanol) = COC(=O)CC(=O)SCN + O (water): esterification with methanol, -10, -9
NCSC(=O)CC(=O)O + C (methane) = CCC(=O)SCN + O=CO (formic acid): exchange of groups with methane, 25, 14
O=C(CBr)SCc1ccc(F)cc1 + O[N+](=O)[O-] (nitric acid) = O=C(CBr)SCc1ccc(F)c([N+](=O)[O-])c1 + O (water): nitration of the aromatic ring with nitric acid, -96, -90
O=C(CBr)SCc1ccc(F)cc1 + C (methane) = CCBr (bromoethane) + O=CSCc1ccc(F)cc1: exchange of groups with methane, 22, 11
O=C(CBr)SCc1ccc(F)cc1 + Cl (hydrogen chloride) = O=C(CCl)SCc1ccc(F)cc1 + Br (hydrogen bromide): exchange of bromine for chlorine, 17, 13
O=C(CBr)SCc1ccc(F)cc1 + C (methane) = CSC(=O)CBr + Cc1ccc(F)cc1: exchange of groups with methane, 14, -3
O=C(CBr)SCc1ccc(F)cc1 + O[N+](=O)[O-] (nitric acid) = O=C(CBr)SCc1ccc(F)cc1[N+](=O)[O-] + O (water): nitration of the aromatic ring with nitric acid, -114, -105
O=C(CBr)SCc1ccc(F)cc1 + ClCl (chlorine) = O=C(SCc1ccc(F)cc1)C(Cl)Br + Cl (hydrogen chloride): chlorination of a saturated carbon, -97, -95
O=C(CBr)SCc1ccc(F)cc1 + ClCl (chlorine) = O=C(CBr)SCc1ccc(F)cc1Cl + Cl (hydrogen chloride): chlorination of the aromatic ring, -123, -119
O=C(CBr)SCc1ccc(F)cc1 + ClCl (chlorine) = O=C(CBr)SCc1ccc(F)c(Cl)c1 + Cl (hydrogen chloride): chlorination of the aromatic ring, -111, -108